## Proton affinities of C=Cc1ccncc1OC (calculated, isolated molecules, 298.15 K, machine-learned potential, ±2 kJ/mol)

ion formed         atom  proton affinity (kJ/mol)
C=Cc1cc[nH+]cc1OC  N     958
C=Cc1ccncc1[OH+]C  O     777